Electron affinities of radicals (calculated, isolated molecules, 298.15 K, machine-learned potential, ±0.5 kcal/mol)

radical: anion | electron affinity (kcal/mol)
- [NH]C(=O)C(CCCl)Cc1ccccc1: [NH-]C(=O)C(CCCl)Cc1ccccc1 | 74.9
- NC(=O)[C](CCCl)Cc1ccccc1: NC(=O)[C-](CCCl)Cc1ccccc1 | 42.7
- [NH]C(=O)C(CS)CCCc1ccccc1: [NH-]C(=O)C(CS)CCCc1ccccc1 | 73.5
- NC(=O)[C](CS)CCCc1ccccc1: NC(=O)[C-](CS)CCCc1ccccc1 | 39.9
- NC(=O)C(C[S])CCCc1ccccc1: NC(=O)C(C[S-])CCCc1ccccc1 | 63.0
- [NH]C(=O)CC(Br)CCBr: [NH-]C(=O)CC(Br)CCBr | 79.4
- [NH]C(=O)CC(Cl)CCC(F)(F)F: [NH-]C(=O)CC(Cl)CCC(F)(F)F | 80.3
- [NH]C(=O)CC(O)CCBr: [NH-]C(=O)CC(O)CCBr | 80.5
- NC(=O)CC([O])CCBr: NC(=O)CC([O-])CCBr | 72.4
- [NH]C(=O)CCC(N)CCO: [NH-]C(=O)CCC(N)CCO | 75.5
- NC(=O)[CH]CC(N)CCO: NC(=O)[CH-]CC(N)CCO | 44.1
- NC(=O)CCC(N)CC[O]: NC(=O)CCC(N)CC[O-] | 66.8
- [NH]C(CCC1CC1)Cc1ccccc1: [NH-]C(CCC1CC1)Cc1ccccc1 | 26.3
- NCC([CH]C(N)=O)CCF: NCC([CH-]C(N)=O)CCF | 41.1
- [NH]C(=O)CC(CN)CCF: [NH-]C(=O)CC(CN)CCF | 72.6
- [NH]CCC(Br)CCC(=O)O: [NH-]CCC(Br)CCC(=O)O | 27.4
- NCCC(Br)C[CH]C(=O)O: NCCC(Br)C[CH-]C(=O)O | 50.5
- NCCC(Br)CCC([O])=O: NCCC(Br)CCC(=O)[O-] | 89.1
- NCCC(CC[O])c1ccccc1: NCCC(CC[O-])c1ccccc1 | 48.5
- NCCCC(CC[O])Cc1ccccc1: NCCCC(CC[O-])Cc1ccccc1 | 55.3